# Effects of one substituent (calculated, isolated molecules, 298.15 K, ±2 kJ/mol)

## Bond dissociation enthalpy

substituent                molecule                        product                                bond dissociation enthalpy (kJ/mol)
mercapto                   CC(=O)CC(=O)S                   [CH2]C(C)=O + O=[C]S                   308.4
methylthio                 CSC(=O)CC(C)=O                  CS[C]=O + [CH2]C(C)=O                  317.1
H                          CC(=O)CC=O                      [CH2]C(C)=O + [CH]=O                   318.0
methyl                     CC(=O)CC(C)=O (acetylacetone)   C[C]=O + [CH2]C(C)=O                   323.1
allyl                      C=CCC(=O)CC(C)=O                C=CC[C]=O + [CH2]C(C)=O                323.8
phenyl                     CC(=O)CC(=O)c1ccccc1            [CH2]C(C)=O + O=[C]c1ccccc1            326.0
4-methoxyphenyl            COc1ccc(C(=O)CC(C)=O)cc1        COc1ccc([C]=O)cc1 + [CH2]C(C)=O        326.3
cyclopropyl                CC(=O)CC(=O)C1CC1               [CH2]C(C)=O + O=[C]C1CC1               326.6
chloromethyl               CC(=O)CC(=O)CCl                 [CH2]C(C)=O + O=[C]CCl                 327.1
4-(trifluoromethyl)phenyl  CC(=O)CC(=O)c1ccc(C(F)(F)F)cc1  [CH2]C(C)=O + O=[C]c1ccc(C(F)(F)F)cc1  328.4
carboxymethyl              CC(=O)CC(=O)CC(=O)O             [CH2]C(C)=O + O=[C]CC(=O)O             334.4
cyanomethyl                CC(=O)CC(=O)CC#N                [CH2]C(C)=O + N#CC[C]=O                339.1
carboxy                    CC(=O)CC(=O)C(=O)O              [CH2]C(C)=O + O=[C]C(=O)O              339.4
methoxy                    COC(=O)CC(C)=O                  CO[C]=O + [CH2]C(C)=O                  360.4

## Proton affinity

substituent    molecule                       product                            proton affinity (kJ/mol)
nitro          CC(=O)NN1CCN([N+](=O)[O-])CC1  CC(=O)NN1CC[NH+]([N+](=O)[O-])CC1  864.1
ethynyl        C#CN1CCN(NC(C)=O)CC1           C#C[NH+]1CCN(NC(C)=O)CC1           889.2
bromo          CC(=O)NN1CCN(Br)CC1            CC(=O)NN1CC[NH+](Br)CC1            906.7
fluoro         CC(=O)NN1CCN(F)CC1             CC(=O)NN1CC[NH+](F)CC1             911.4
hydroxy        CC(=O)NN1CCN(O)CC1             CC(=O)NN1CC[NH+](O)CC1             914.9
chloro         CC(=O)NN1CCN(Cl)CC1            CC(=O)NN1CC[NH+](Cl)CC1            923.8
mercapto       CC(=O)NN1CCN(S)CC1             CC(=O)NN1CC[NH+](S)CC1             931.0
acetoxy        CC(=O)NN1CCN(OC(C)=O)CC1       CC(=O)NN1CC[NH+](OC(C)=O)CC1       944.0
hydroxymethyl  CC(=O)NN1CCN(CO)CC1            CC(=O)NN1CC[NH+](CO)CC1            952.1
methylthio     CSN1CCN(NC(C)=O)CC1            CS[NH+]1CCN(NC(C)=O)CC1            952.7
H              CC(=O)NN1CCNCC1                CC(=O)NN1CC[NH2+]CC1               971.8
benzyl         CC(=O)NN1CCN(Cc2ccccc2)CC1     CC(=O)NN1CC[NH+](Cc2ccccc2)CC1     977.9
aminomethyl    CC(=O)NN1CCN(CN)CC1            CC(=O)NN1CC[NH+](CN)CC1            979.3
methyl         CC(=O)NN1CCN(C)CC1             CC(=O)NN1CC[NH+](C)CC1             982.9
tert-butyl     CC(=O)NN1CCN(C(C)(C)C)CC1      CC(=O)NN1CC[NH+](C(C)(C)C)CC1      1009.1